Electron affinities of radicals (calculated, gas phase, 298.15 K, machine-learned potential, ±0.5 kcal/mol):

radical                    anion                       electron affinity (kcal/mol)
CC(=O)OCC#CCC[NH]          CC(=O)OCC#CCC[NH-]          23.7
[CH2]C(=O)OCC#CCC(C)C      [CH2-]C(=O)OCC#CCC(C)C      42.2
[CH2]C(=O)OCC#CCC1CC1      [CH2-]C(=O)OCC#CCC1CC1      43.9
[CH2]C(=O)OCC#CCCN         [CH2-]C(=O)OCC#CCCN         44.1
CC(C)(C)CC#C[CH]C#N        CC(C)(C)CC#C[CH-]C#N        44.4
[CH2]C(=O)OCC#CCS          [CH2-]C(=O)OCC#CCS          45.0
[CH2]C(=O)OCC#CCC=O        [CH2-]C(=O)OCC#CCC=O        46.5
CC(=O)OCC#C[CH]C(N)=O      CC(=O)OCC#C[CH-]C(N)=O      47.3
[CH2]C(=O)OCC#CCCc1ccccc1  [CH2-]C(=O)OCC#CCCc1ccccc1  48.3
CC(=O)OCC#CCC[O]           CC(=O)OCC#CCC[O-]           50.3
[CH2]C(=O)OCC#CCCO         [CH2-]C(=O)OCC#CCCO         51.6
CC(=O)OCC#C[CH]C=O         CC(=O)OCC#C[CH-]C=O         53.9
CC(=O)OCC#C[CH]C(=O)O      CC(=O)OCC#C[CH-]C(=O)O      54.1
CC(=O)OCC#CC[S]            CC(=O)OCC#CC[S-]            55.3
[CH2]C(=O)OCC#CCC(N)=O     [CH2-]C(=O)OCC#CCC(N)=O     55.7
[CH2]C(=O)OCC#CCC(=O)O     [CH2-]C(=O)OCC#CCC(=O)O     60.2
CC(=O)OCC#CCC([NH])=O      CC(=O)OCC#CCC([NH-])=O      71.0
CC(=O)OCC#CCC([O])=O       CC(=O)OCC#CCC(=O)[O-]       86.1